## Calculated geometry (gas phase, Å, at the energy minimum)

### CN[C@@H]1CC[C@@H](S(N)(=O)=O)C[C@H](C(F)F)C1, C9H18F2N2O2S

Rotational constants (GHz): 0.553, 0.344, 0.240

34
CN[C@@H]1CC[C@@H](S(N)(=O)=O)C[C@H](C(F)F)C1
C 3.308 0.102 -2.356
N 2.897 0.483 -1.013
C 1.578 -0.016 -0.636
C 0.503 0.883 -1.250
C -0.908 0.293 -1.177
C -1.670 0.680 0.090
S -3.102 -0.365 0.309
N -3.928 -0.171 -1.101
O -3.901 0.198 1.353
O -2.655 -1.724 0.378
C -0.853 0.638 1.387
C 0.174 -0.499 1.467
C 0.318 -0.913 2.912
F 1.191 -1.948 3.036
F 0.820 0.114 3.657
C 1.529 -0.103 0.884
H 4.335 0.421 -2.522
H 2.688 0.602 -3.097
H 3.244 -0.979 -2.538
H 3.577 0.134 -0.352
H 1.418 -1.031 -1.038
H 0.549 1.869 -0.782
H 0.755 1.033 -2.299
H -1.496 0.620 -2.034
H -0.842 -0.795 -1.241
H -2.098 1.678 -0.020
H -4.842 0.222 -0.926
H -3.971 -1.035 -1.622
H -1.546 0.592 2.229
H -0.328 1.588 1.488
H -0.216 -1.383 0.957
H -0.627 -1.219 3.360
H 1.826 0.865 1.296
H 2.277 -0.832 1.202

### CN[C@@H]1CC[C@H](S(N)(=O)=O)C[C@H](C(F)F)C1, C9H18F2N2O2S

Rotational constants (GHz): 0.490, 0.368, 0.236

34
CN[C@@H]1CC[C@H](S(N)(=O)=O)C[C@H](C(F)F)C1
C -4.057 -0.473 0.103
N -2.819 -0.863 0.761
C -1.689 0.014 0.473
C -1.150 -0.278 -0.927
C -0.182 0.789 -1.440
C 1.293 0.593 -1.059
S 2.080 -0.389 -2.327
N 3.659 -0.393 -1.861
O 1.586 -1.729 -2.230
O 2.004 0.339 -3.556
C 1.540 -0.030 0.311
C 0.654 0.571 1.408
C 1.393 0.572 2.726
F 1.790 -0.688 3.054
F 2.521 1.330 2.644
C -0.665 -0.181 1.583
H -4.871 -1.085 0.484
H -4.313 0.584 0.252
H -3.989 -0.654 -0.968
H -2.973 -0.880 1.760
H -2.008 1.073 0.485
H -1.999 -0.314 -1.610
H -0.699 -1.271 -0.951
H -0.493 1.764 -1.058
H -0.245 0.867 -2.526
H 1.810 1.553 -1.130
H 4.242 0.030 -2.568
H 3.966 -1.321 -1.606
H 2.590 0.106 0.565
H 1.356 -1.104 0.262
H 0.453 1.626 1.196
H 0.796 0.957 3.553
H -1.131 0.131 2.524
H -0.451 -1.248 1.673

### CN[C@@H]1CC[C@@H](S)CO1, C6H13NOS

Rotational constants (GHz): 3.761, 0.681, 0.605

22
CN[C@@H]1CC[C@@H](S)CO1
C 0.896 -1.975 2.275
N -0.290 -1.259 1.819
C -0.029 -0.290 0.811
C -1.291 0.452 0.414
C -1.004 1.457 -0.699
C -0.290 0.773 -1.856
S 0.177 1.912 -3.185
C 0.919 0.009 -1.336
O 0.542 -0.923 -0.344
H 1.425 -2.495 1.475
H 1.580 -1.262 2.734
H 0.605 -2.694 3.037
H -0.986 -1.910 1.480
H 0.716 0.418 1.202
H -2.023 -0.286 0.075
H -1.702 0.951 1.291
H -1.920 1.933 -1.047
H -0.357 2.250 -0.313
H -0.964 0.061 -2.337
H 0.949 2.705 -2.432
H 1.648 0.725 -0.929
H 1.399 -0.551 -2.135

### CN[C@@H]1CC[C@H](S)CS1, C6H13NS2

Rotational constants (GHz): 2.052, 0.696, 0.649

22
CN[C@@H]1CC[C@H](S)CS1
C -0.443 2.879 -0.656
N 0.271 1.824 0.047
C -0.574 0.920 0.782
C 0.255 -0.053 1.611
C 1.063 -1.042 0.775
C 0.188 -1.924 -0.112
S 1.312 -3.043 -1.010
C -0.648 -1.103 -1.080
S -1.812 -0.019 -0.219
H 0.273 3.491 -1.199
H -1.195 2.500 -1.354
H -0.944 3.514 0.074
H 0.862 1.314 -0.595
H -1.202 1.518 1.445
H 0.938 0.531 2.230
H -0.417 -0.602 2.271
H 1.651 -1.675 1.441
H 1.782 -0.509 0.144
H -0.473 -2.523 0.515
H 0.366 -3.731 -1.658
H -1.256 -1.747 -1.714
H 0.003 -0.521 -1.736